Calculated heats of reaction (gas phase, 298.15 K, ±2 kJ/mol):

| reaction | type | reaction enthalpy (kJ/mol) | Gibbs energy of reaction (kJ/mol) |
| --- | --- | --- | --- |
| CS(=O)C1CCCO1 + ClCl -> CS(=O)C1CCC(Cl)O1 + Cl | chlorination of a saturated carbon | -143 | -139 |
| CSC1CCCO1 + ClCl -> CSC1CC(Cl)CO1 + Cl | chlorination of a saturated carbon | -124 | -121 |
| FC(F)(F)C1CCCO1 + ClCl -> FC(F)(F)C1CCC(Cl)O1 + Cl | chlorination of a saturated carbon | -143 | -140 |
| FCC1CCCO1 + C -> CC1CCCO1 + CF | exchange of groups with methane | 21 | 15 |